# Electron affinities of radicals (calculated, isolated molecules, 298.15 K, machine-learned potential, ±0.5 kcal/mol)

radical              anion                 electron affinity (kcal/mol)
[CH2]C(=O)CC(C)CSC   [CH2-]C(=O)CC(C)CSC   49.2
O=C[CH]OC(=O)CBr     O=C[CH-]OC(=O)CBr     56.4
O=CCOC(=O)[CH]Br     O=CCOC(=O)[CH-]Br     56.3
[NH]c1ncc(Cl)cn1     [NH-]c1ncc(Cl)cn1     61.4
[CH2]C(=O)C(C)(C)CN  [CH2-]C(=O)C(C)(C)CN  45.6
CC(=O)C(C)(C)C[NH]   CC(=O)C(C)(C)C[NH-]   27.6
N#C[CH]C=NCO         N#C[CH-]C=NCO         59.3
N#CCC=NC[O]          N#CCC=NC[O-]          61.8